Reaction energies, calculated (gas phase, 298.15 K, ±0.7 kcal/mol)

reaction	reaction enthalpy (kcal/mol)
N#Cc1ccc(O)nc1 + nitric acid, O[N+](=O)[O-] -> N#Cc1ccc(O)nc1[N+](=O)[O-] + water, O	-21.8
N#Cc1ccc(S)cn1 + chlorine, ClCl -> N#Cc1ccc(S)c(Cl)n1 + hydrogen chloride, Cl	-29.7
N#Cc1ccc(S)nc1 + nitric acid, O[N+](=O)[O-] -> N#Cc1cnc(S)cc1[N+](=O)[O-] + water, O	-21.3
NCc1ccc(F)nc1 + chlorine, ClCl -> NCc1cnc(F)cc1Cl + hydrogen chloride, Cl	-28.9
NCc1ccc(N)nc1 + nitric acid, O[N+](=O)[O-] -> NCc1cnc(N)c([N+](=O)[O-])c1 + water, O	-31.5
NCc1ccc(O)nc1 + nitric acid, O[N+](=O)[O-] -> NCc1cnc(O)cc1[N+](=O)[O-] + water, O	-26.8
NCc1ccc(S)cn1 + chlorine, ClCl -> NCc1cc(Cl)c(S)cn1 + hydrogen chloride, Cl	-29.5
Nc1ccc(Cl)cn1 + nitric acid, O[N+](=O)[O-] -> Nc1cc([N+](=O)[O-])c(Cl)cn1 + water, O	-22.4
Nc1ccc(F)nc1 + nitric acid, O[N+](=O)[O-] -> Nc1cnc(F)cc1[N+](=O)[O-] + water, O	-28.5
Nc1ccc(N)nc1 + chlorine, ClCl -> Nc1cnc(N)c(Cl)c1 + hydrogen chloride, Cl	-29.9
Nc1ccc(O)cn1 + nitric acid, O[N+](=O)[O-] -> Nc1ncc(O)cc1[N+](=O)[O-] + water, O	-30.5
Nc1ccc(S)nc1 + chlorine, ClCl -> Nc1ccc(S)nc1Cl + hydrogen chloride, Cl	-32.1